Conformers, calculated (gas phase, atoms numbered as in the SMILES, hydrogens last, machine-learned potential, ±0.4 kJ/mol):

**CO[C@]1(C)CCc2c(c[nH]c2[C@H](F)Nc2nnns2)C1**

conformer	shape	ΔE (kJ/mol)
1	C1-O2-C3-C4 -71°; N10-C11-C12-F13 -7°; C11-C12-N14-C15 49°; C12-N14-C15-N16 155°	0.00
2	C1-O2-C3-C4 -66°; N10-C11-C12-F13 -17°; C11-C12-N14-C15 -166°; C12-N14-C15-N16 -171°	11.53
3	C1-O2-C3-C4 -72°; N10-C11-C12-F13 162°; C11-C12-N14-C15 -167°; C12-N14-C15-N16 -164°	16.61
4	C1-O2-C3-C4 52°; N10-C11-C12-F13 162°; C11-C12-N14-C15 -168°; C12-N14-C15-N16 -163°	18.03
5	C1-O2-C3-C4 -73°; N10-C11-C12-F13 -156°; C11-C12-N14-C15 -78°; C12-N14-C15-N16 -10°	19.23

**C=C(C)C[P@H]OC**

conformer	shape	ΔE (kJ/mol)
1	C1-C2-C4-P5 97°; C2-C4-P5-O6 -79°; C4-P5-O6-C7 133°	0.00
2	C1-C2-C4-P5 -116°; C2-C4-P5-O6 31°; C4-P5-O6-C7 87°	1.19
3	C1-C2-C4-P5 -92°; C2-C4-P5-O6 173°; C4-P5-O6-C7 161°	2.17
4	C1-C2-C4-P5 -93°; C2-C4-P5-O6 174°; C4-P5-O6-C7 108°	2.19
5	C1-C2-C4-P5 -104°; C2-C4-P5-O6 -84°; C4-P5-O6-C7 160°	3.72